**Reaction enthalpies from bond strengths, computed (isolated molecules, 298.15 K, bond dissociation enthalpies in kcal/mol, machine-learned potential, ±0.6 kcal/mol)**

C#CCC(C)(C)OC(C)=O + hydrogen peroxide (OO) → C#CCC(C)(C)O + peracetic acid (CC(=O)OO): ΔH -4.7 kcal/mol
  broken: C-O in C#CCC(C)(C)OC(C)=O 89.1, O-O in hydrogen peroxide (OO) 50.1
  formed: C-O in C#CCC(C)(C)O 98.1, O-O in peracetic acid (CC(=O)OO) 45.8

Cc1ccc(C=CC=CCO)cc1 + chlorine (ClCl) → chloromethane (CCl) + OCC=CC=Cc1ccc(Cl)cc1: ΔH -19.4 kcal/mol
  broken: C-C in Cc1ccc(C=CC=CCO)cc1 103.6, Cl-Cl in chlorine (ClCl) 57.8
  formed: C-Cl in chloromethane (CCl) 83.6, C-Cl in OCC=CC=Cc1ccc(Cl)cc1 97.2